Computed forces (eV/Å, ±0.009) and positions (Å), a distorted molecule. Atoms in the order of the SMILES, hydrogens last

C/N=C(/S)Cc1ccncc1:

Energy above the relaxed shape: 0.445 eV

C1: force (2.370, -0.061, -0.163); at (-1.399, 1.355, 1.440)
N2: force (-0.715, -0.035, -3.172); at (-2.022, 1.240, 0.186)
C3: force (-0.259, -0.068, 2.217); at (-1.357, 1.134, -0.924)
S4: force (-0.886, 0.079, 0.880); at (-2.160, 1.029, -2.499)
C5: force (0.303, -0.348, -0.356); at (0.158, 1.044, -0.988)
C6: force (-2.236, 0.128, -0.772); at (0.770, -0.215, -0.361)
C7: force (2.166, 0.126, 0.666); at (0.020, -1.420, -0.437)
C8: force (-1.847, -0.077, -0.401); at (0.661, -2.541, 0.109)
N9: force (-1.076, -2.533, -0.364); at (1.825, -2.521, 0.741)
C10: force (3.689, 1.725, 1.766); at (2.433, -1.402, 0.770)
C11: force (-0.759, 0.964, -0.886); at (1.987, -0.209, 0.283)
H12: force (-0.222, 0.492, 0.357); at (-1.927, 2.047, 2.057)
H13: force (-0.228, -0.670, 0.455); at (-1.389, 0.397, 1.918)
H14: force (-0.836, 0.181, 0.391); at (-0.309, 1.613, 1.345)
H15: force (0.921, -0.081, -0.453); at (-3.427, 1.138, -1.953)
H16: force (0.134, -0.147, -0.110); at (0.449, 1.103, -2.037)
H17: force (0.084, 0.387, 0.294); at (0.595, 1.918, -0.534)
H18: force (-0.176, 0.075, -0.130); at (-0.946, -1.495, -0.899)
H19: force (0.150, -0.017, 0.045); at (0.140, -3.493, 0.070)
H20: force (-0.731, 0.018, -0.365); at (3.422, -1.409, 1.284)
H21: force (0.155, -0.136, 0.098); at (2.545, 0.714, 0.359)